# Enthalpies of isomers (calculated, gas phase, 298.15 K)

## C7H13OP (±0.19 kcal/mol)

isomer: ΔH relative to the lowest isomer listed (kcal/mol)
C=COC/C=C/P(C)C: 0.0
C=COC/C=C\P(C)C: 1.1

## C12H11ClO2 (±0.2 kcal/mol)

C=C/C=C(\CCl)C(=O)Oc1ccccc1: 0.0
C=C/C=C(/CCl)C(=O)Oc1ccccc1: 0.9

## C8H11N3 (±0.5 kcal/mol)

C=Cc1ccnc(N(C)C)n1: 0.0
C=Cc1nccc(N(C)C)n1: 1.5
C=Cc1cnc(N(C)C)nc1: 2.6
NCc1nccc(C2CC2)n1: 5.3
NCc1ccnc(C2CC2)n1: 5.8
NCc1cnc(C2CC2)nc1: 8.9
C=Cc1ccc(N(C)C)nn1: 28.5
NCc1ccc(C2CC2)nn1: 29.8

## C6H11NO3S (±0.2 kcal/mol)

C[S@@](=O)[C@@H](CC=O)CC(N)=O: 0.0
C[S@@](=O)[C@H](CC=O)CC(N)=O: 0.7

## C16H23N5O3 (±0.3 kcal/mol)

C#CC[C@@](CNO)(/N=N/[C@@H]1CN[C@@H]2CCCC[C@@H]12)c1cnc(O)o1: 0.0
C#CC[C@@](CNO)(/N=N/[C@H]1CN[C@H]2CCCC[C@@H]12)c1cnc(O)o1: 1.4

## C11H10F3NO2 (±0.7 kcal/mol)

NCC(=O)/C=C(\O)c1ccc(C(F)(F)F)cc1: 0.0
CC(=O)[C@@H](Cc1ccc(C(F)(F)F)cc1)N=O: 51.0